Reaction energies (calculated, isolated molecules, 298.15 K, ±0.03 eV)

reaction                                            type                                                reaction enthalpy (eV)  ΔG (eV)
NCCC(O)=CC1CO1 + ClCl = NCCC(O)=CC1(Cl)CO1 + Cl     chlorination of a saturated carbon                  -1.277                  -1.268
NCCC(O)=CC1CO1 + [H][H] = NCCC(O)CC1CO1             hydrogenation of the C=C bond                       -0.939                  -0.559
NCCC(O)=CC1CO1 + C=CC=C = NCCC1(O)CC=CCC1C1CO1      Diels-Alder reaction with 1,3-butadiene             -1.474                  -0.801
NCCC(O)=CC1CO1 + O = NCCC(O)=CC(O)CO                opening of the epoxide with water                   -0.946                  -0.484
O=C(O)C=C(O)CF + CO = COC(=O)C=C(O)CF + O           esterification with methanol                        -0.213                  -0.164
O=C(O)C=C(O)CF + C=CC=C = O=C(O)C1CC=CCC1(O)CF      Diels-Alder reaction with 1,3-butadiene             -1.263                  -0.623
O=C(O)C=C(O)CF + CN = CNC(=O)C=C(O)CF + O           condensation of the acid with methylamine           -0.347                  -0.334
O=C(O)C=C(O)CF + C = C=C(O)CF + CC(=O)O             exchange of groups with methane                     0.591                   0.447
O=CC=C(O)CC(=O)O + Br = O=CCC(O)(Br)CC(=O)O         addition of hydrogen bromide to the C=C bond        -0.289                  0.174
O=CC=C(O)CC(=O)O + C = C=O + CC=C(O)CC(=O)O         exchange of groups with methane                     0.839                   0.756
O=CC=C(O)CC(=O)O + C#N = N#CC(O)C=C(O)CC(=O)O       addition of hydrogen cyanide to the carbonyl group  -0.122                  0.334
O=CC=C(O)CC(=O)O + C=CC=C = O=CC1CC=CCC1(O)CC(=O)O  Diels-Alder reaction with 1,3-butadiene             -1.298                  -0.615
OC(=CC1CCC1)CS + O = OC(CS)C(O)C1CCC1               addition of water to the C=C bond                   -0.321                  0.192
OC(=CC1CCC1)CS + [H][H] = OC(CS)CC1CCC1             hydrogenation of the C=C bond                       -1.089                  -0.710
OC(=CC1CCC1)CS + O = OC(O)(CS)CC1CCC1               addition of water to the C=C bond                   -0.720                  -0.201
OC(=CC1CCC1)CS + BrBr = OC(Br)(CS)C(Br)C1CCC1       addition of bromine to the C=C bond                 -1.245                  -0.697
OC(=CCl)CBr + N = NCC(O)=CCl + Br                   exchange of bromine for amino                       0.127                   0.155
OC(=CCl)CBr + Br = OC(CBr)C(Cl)Br                   addition of hydrogen bromide to the C=C bond        -0.403                  0.080
OC(=CCl)CBr + ClCl = OC(=CCl)C(Cl)Br + Cl           chlorination of a saturated carbon                  -0.916                  -0.885
OC(=CCl)CBr + C = CCBr + OC=CCl                     exchange of groups with methane                     0.222                   0.140
OC(=CF)C[SiH3] + C = CC[SiH3] + OC=CF               exchange of groups with methane                     0.379                   0.297
OC(=CF)C[SiH3] + O = OC(F)C(O)C[SiH3]               addition of water to the C=C bond                   -0.757                  -0.244
OC(=CF)C[SiH3] + BrBr = OC(Br)(C[SiH3])C(F)Br       addition of bromine to the C=C bond                 -1.132                  -0.604
OC(=CF)C[SiH3] + Br = OC(Br)(CF)C[SiH3]             addition of hydrogen bromide to the C=C bond        -0.705                  -0.218